Calculated proton affinities (isolated molecules, 298.15 K, ±0.5 kcal/mol)

CS(=O)C1COO1

ion formed,atom,proton affinity (kcal/mol)
CS(=[OH+])C1COO1,O,207.2

Clc1ccc(C2COO2)cc1

ion formed,atom,proton affinity (kcal/mol)
Clc1ccc(C2C[OH+]O2)cc1,O,176.8

FC(F)(F)C1COO1

ion formed,atom,proton affinity (kcal/mol)
FC(F)(F)C1C[OH+]O1,O,167.4
FC(F)(F)C1CO[OH+]1,O,164.3

FC(F)(F)OC1COO1

ion formed,atom,proton affinity (kcal/mol)
FC(F)(F)OC1C[OH+]O1,O,168.1